Effects of one substituent, computed (isolated molecules):

Length of the C-N bond

substituent: molecule; length of the C-N bond (Å)
methylthio: C#CCNS(=O)(=O)c1cccc(SC)c1; 1.460
mercapto: C#CCNS(=O)(=O)c1cccc(S)c1; 1.461
ethyl: C#CCNS(=O)(=O)c1cccc(CC)c1; 1.461
fluoro: C#CCNS(=O)(=O)c1cccc(F)c1; 1.461
H: C#CCNS(=O)(=O)c1ccccc1; 1.461
methoxy: C#CCNS(=O)(=O)c1cccc(OC)c1; 1.461
acetoxy: C#CCNS(=O)(=O)c1cccc(OC(C)=O)c1; 1.462
hydroxymethyl: C#CCNS(=O)(=O)c1cccc(CO)c1; 1.462

Length of the C=O bond

substituent: molecule; length of the C=O bond (Å)
acetoxy: CC(=O)OCC(=O)COC(C)=O; 1.202
ethynyl: C#CCC(=O)COC(C)=O; 1.203
mercapto: CC(=O)OCC(=O)CS; 1.206
4-methoxyphenyl: COc1ccc(CC(=O)COC(C)=O)cc1; 1.206
dimethylamino: CC(=O)OCC(=O)CN(C)C; 1.206
4-fluorophenyl: CC(=O)OCC(=O)Cc1ccc(F)cc1; 1.207
ethyl: CCCC(=O)COC(C)=O; 1.207
benzyl: CC(=O)OCC(=O)CCc1ccccc1; 1.207

Length of the N:O bond

substituent: molecule; length of the N:O bond (Å)
formyl: CC(C)c1cc(C=O)on1; 1.388
acetyl: CC(=O)c1cc(C(C)C)no1; 1.391
aminomethyl: CC(C)c1cc(CN)on1; 1.399
tert-butyl: CC(C)c1cc(C(C)(C)C)on1; 1.399
isopropyl: CC(C)c1cc(C(C)C)on1; 1.400
benzyl: CC(C)c1cc(Cc2ccccc2)on1; 1.401
acetamido: CC(=O)Nc1cc(C(C)C)no1; 1.411
fluoro: CC(C)c1cc(F)on1; 1.413